# Bond dissociation enthalpies (calculated, isolated molecules, 298.15 K, machine-learned potential, ±0.5 kcal/mol)

## C=COC(=O)CP(C)C

bond: radicals formed; bond dissociation enthalpy (kcal/mol)
- C-O: [CH]=C (vinyl radical) + CP(C)CC([O])=O; 100.2
- C-O: C=C[O] + CP(C)C[C]=O; 76.3
- C-C: C=CO[C]=O + [CH2]P(C)C; 90.3
- C-P: [CH2]C(=O)OC=C + C[P]C; 70.8
- C-P: C=COC(=O)C[P]C + [CH3] (methyl radical); 75.2
- C-H: [CH]=COC(=O)CP(C)C + [H] (hydrogen atom); 114.1
- C-H: C=[C]OC(=O)CP(C)C + [H] (hydrogen atom); 112.7
- C-H: C=COC(=O)[CH]P(C)C + [H] (hydrogen atom); 91.6
- C-H: [CH2]P(C)CC(=O)OC=C + [H] (hydrogen atom); 98.2

## COCC=NOC(C)=O

- C-O: [CH3] (methyl radical) + CC(=O)ON=CC[O]; 84.7
- C-O: C[O] (methoxy radical) + [CH2]C=NOC(C)=O; 71.0
- C-C: [CH2]OC + [CH]=NOC(C)=O; 92.9
- N-O: COCC=[N] + CC([O])=O; 50.8
- C-O: COCC=N[O] + C[C]=O (acetyl radical); 73.2
- C-C: COCC=NO[C]=O + [CH3] (methyl radical); 92.7
- C-H: [CH2]OCC=NOC(C)=O + [H] (hydrogen atom); 97.0
- C-H: CO[CH]C=NOC(C)=O + [H] (hydrogen atom); 81.0
- C-H: COC[C]=NOC(C)=O + [H] (hydrogen atom); 104.6
- C-H: [CH2]C(=O)ON=CCOC + [H] (hydrogen atom); 98.7

## COC1CC(CO)CO1

- C-O: [CH3] (methyl radical) + [O]C1CC(CO)CO1; 85.1
- C-O: C[O] (methoxy radical) + OCC1C[CH]OC1; 91.3
- C-C: COC1C[CH]CO1 + [CH2]O; 86.7
- C-O: [CH2]C1COC(OC)C1 + [OH] (hydroxyl radical); 95.8
- C-H: [CH2]OC1CC(CO)CO1 + [H] (hydrogen atom); 97.8
- C-H: CO[C]1CC(CO)CO1 + [H] (hydrogen atom); 98.5
- C-H: COC1[CH]C(CO)CO1 + [H] (hydrogen atom); 101.6
- C-H: COC1C[C](CO)CO1 + [H] (hydrogen atom); 98.4
- C-H: COC1CC([CH]O)CO1 + [H] (hydrogen atom); 93.1
- O-H: COC1CC(C[O])CO1 + [H] (hydrogen atom); 106.2
- C-H: COC1CC(CO)[CH]O1 + [H] (hydrogen atom); 95.4

## O=C(O)C1CCCSC1

- C-O: O=[C]C1CCCSC1 + [OH] (hydroxyl radical); 108.8
- C-C: O=[C]O + [CH]1CCCSC1; 90.5
- O-H: [O]C(=O)C1CCCSC1 + [H] (hydrogen atom); 109.5
- C-H: O=C(O)[C]1CCCSC1 + [H] (hydrogen atom); 89.9
- C-H: O=C(O)C1[CH]CCSC1 + [H] (hydrogen atom); 100.4
- C-H: O=C(O)C1C[CH]CSC1 + [H] (hydrogen atom); 98.3
- C-H: O=C(O)C1CC[CH]SC1 + [H] (hydrogen atom); 93.5
- C-H: O=C(O)C1[CH]SCCC1 + [H] (hydrogen atom); 94.2

## CC(F)CCN

- C-C: [CH3] (methyl radical) + NCC[CH]F; 92.5
- C-F: C[CH]CCN + [F] (fluorine atom); 115.4
- C-C: C[CH]F + [CH2]CN; 91.7
- C-C: [CH2]C(C)F + [CH2]N; 83.7
- C-N: [CH2]CC(C)F + [NH2] (amino radical); 85.9
- C-H: [CH2]C(F)CCN + [H] (hydrogen atom); 103.0
- C-H: C[C](F)CCN + [H] (hydrogen atom); 98.4
- C-H: CC(F)[CH]CN + [H] (hydrogen atom); 100.2
- C-H: CC(F)C[CH]N + [H] (hydrogen atom); 92.2
- N-H: CC(F)CC[NH] + [H] (hydrogen atom); 99.1

## NC=CC=CC(=O)O

- C-N: [NH2] (amino radical) + [CH]=CC=CC(=O)O; 106.0
- C-C: [CH]=CN + [CH]=CC(=O)O; 122.6
- C-C: [CH]=CC=CN + O=[C]O; 108.5
- C-O: NC=CC=C[C]=O + [OH] (hydroxyl radical); 108.0
- N-H: [NH]C=CC=CC(=O)O + [H] (hydrogen atom); 83.7
- C-H: N[C]=CC=CC(=O)O + [H] (hydrogen atom); 108.5
- C-H: NC=[C]C=CC(=O)O + [H] (hydrogen atom); 105.2
- C-H: NC=C[C]=CC(=O)O + [H] (hydrogen atom); 105.5
- C-H: NC=CC=[C]C(=O)O + [H] (hydrogen atom); 113.6
- O-H: NC=CC=CC([O])=O + [H] (hydrogen atom); 108.8

## CSc1coc(CN)n1

- C-S: [CH3] (methyl radical) + NCc1nc([S])co1; 65.8
- C-S: C[S] + NCc1n[c]co1; 92.4
- C-C: CSc1co[c]n1 + [CH2]N; 104.7
- C-N: [CH2]c1nc(SC)co1 + [NH2] (amino radical); 73.0
- C-H: [CH2]Sc1coc(CN)n1 + [H] (hydrogen atom); 95.3
- C-H: CSc1[c]oc(CN)n1 + [H] (hydrogen atom); 121.9
- C-H: CSc1coc([CH]N)n1 + [H] (hydrogen atom); 79.0
- N-H: CSc1coc(C[NH])n1 + [H] (hydrogen atom); 101.0

## Nc1nccc(O)n1

- C-N: [NH2] (amino radical) + Oc1ccn[c]n1; 111.6
- C-O: Nc1n[c]ccn1 + [OH] (hydroxyl radical); 116.0
- N-H: [NH]c1nccc(O)n1 + [H] (hydrogen atom); 103.8
- C-H: Nc1n[c]cc(O)n1 + [H] (hydrogen atom); 107.7
- C-H: Nc1nc[c]c(O)n1 + [H] (hydrogen atom); 117.5
- O-H: Nc1nccc([O])n1 + [H] (hydrogen atom); 100.7